## Bonds broken and formed (computed, gas phase, 298.15 K, bond dissociation enthalpies in kcal/mol, machine-learned potential, ±0.5 kcal/mol)

Brc1cccc2cc[nH]c12 + OO -> Oc1cc2cccc(Br)c2[nH]1 + O: ΔH -66.5 kcal/mol
  broken: C-H in Brc1cccc2cc[nH]c12 119.5, O-O in OO 50.1
  formed: C-O in Oc1cc2cccc(Br)c2[nH]1 117.5, H-O in O 118.6